# Reaction enthalpies from bond strengths (computed, isolated molecules, 298.15 K, bond dissociation enthalpies in kcal/mol, machine-learned potential, ±0.6 kcal/mol)

CS(=O)(=O)CS(=O)(=O)NCC=O + CCl (chloromethane) → C (methane) + O=CCNS(=O)(=O)CS(=O)(=O)CCl; broken H-C in CS(=O)(=O)CS(=O)(=O)NCC=O 104.8, C-Cl in CCl (chloromethane) 83.6; formed H-C in C (methane) 104.7, C-Cl in O=CCNS(=O)(=O)CS(=O)(=O)CCl 80.9; ΔH 188.4 - 185.6 = 2.8 kcal/mol

CS(=O)(=O)CS(=O)(=O)NCCN + ClCl (chlorine) → Cl (hydrogen chloride) + CS(=O)(=O)CS(=O)(=O)NCC(N)Cl; broken H-C in CS(=O)(=O)CS(=O)(=O)NCCN 90.2, Cl-Cl in ClCl (chlorine) 57.8; formed H-Cl in Cl (hydrogen chloride) 103.0, C-Cl in CS(=O)(=O)CS(=O)(=O)NCC(N)Cl 82.1; ΔH 148.0 - 185.1 = -37.1 kcal/mol

CS(=O)(=O)CS(=O)(=O)NCCc1ccccc1 + ClCl (chlorine) → O=S(=O)(CCl)CS(=O)(=O)NCCc1ccccc1 + Cl (hydrogen chloride); broken C-H in CS(=O)(=O)CS(=O)(=O)NCCc1ccccc1 102.9, Cl-Cl in ClCl (chlorine) 57.8; formed C-Cl in O=S(=O)(CCl)CS(=O)(=O)NCCc1ccccc1 79.0, H-Cl in Cl (hydrogen chloride) 103.0; ΔH 160.7 - 182.0 = -21.3 kcal/mol